# Conformers, computed (gas phase, atoms numbered as in the SMILES, hydrogens last, ±0.1 kcal/mol)

## CO[C@H]1CSc2[nH]cnc2C[C@H]1O

conformer: shape | relative energy (kcal/mol)
- 1: C1-O2-C3-C4 83°; C11-C12-O13-H25 -176° | 0.00
- 2: C1-O2-C3-C4 64°; C11-C12-O13-H25 73° | 0.13
- 3: C1-O2-C3-C4 79°; C11-C12-O13-H25 80°; hydrogen bond O13-H···O2 2.11 Å | 0.99
- 4: C1-O2-C3-C4 82°; C11-C12-O13-H25 -12° | 1.64
- 5: C1-O2-C3-C4 150°; C11-C12-O13-H25 -54° | 2.36

## CO[C@H]1CSc2ccc(C(C)(C)SC)c(C=O)c21

- 1: C1-O2-C3-C4 83°; C8-C9-C10-C11 -18°; C9-C10-S13-C14 53°; C9-C15-C16-O17 -137° | 0.00
- 2: C1-O2-C3-C4 84°; C8-C9-C10-C11 -8°; C9-C10-S13-C14 -50°; C9-C15-C16-O17 -143° | 0.31
- 3: C1-O2-C3-C4 -63°; C8-C9-C10-C11 -16°; C9-C10-S13-C14 51°; C9-C15-C16-O17 -130° | 0.67
- 4: C1-O2-C3-C4 89°; C8-C9-C10-C11 126°; C9-C10-S13-C14 49°; C9-C15-C16-O17 158° | 1.06
- 5: C1-O2-C3-C4 85°; C8-C9-C10-C11 -9°; C9-C10-S13-C14 173°; C9-C15-C16-O17 -144° | 2.32

## CO[C@H]1CSc2nc(N(C)C)ncc2C1

- 1: C1-O2-C3-C4 79°; N7-C8-N9-C10 12° | 0.00
- 2: C1-O2-C3-C4 77°; N7-C8-N9-C10 -167° | 0.00
- 3: C1-O2-C3-C4 60°; N7-C8-N9-C10 166° | 0.64
- 4: C1-O2-C3-C4 60°; N7-C8-N9-C10 -12° | 0.70
- 5: C1-O2-C3-C4 176°; N7-C8-N9-C10 -12° | 1.19

## CO[C@H]1Cc2[nH]cc(NO)c2C[C@@H]1C

- 1: C1-O2-C3-C4 70°; C7-C8-N9-O10 -109°; C8-N9-O10-H24 -124° | 0.00
- 2: C1-O2-C3-C4 71°; C7-C8-N9-O10 -14°; C8-N9-O10-H24 122° | 0.33
- 3: C1-O2-C3-C4 78°; C7-C8-N9-O10 -23°; C8-N9-O10-H24 124° | 1.46
- 4: C1-O2-C3-C4 -64°; C7-C8-N9-O10 19°; C8-N9-O10-H24 -123° | 2.27

## CO[C@H]1Cc2[nH]nc(S(N)(=O)=O)c2C1

- 1: C1-O2-C3-C4 166°; N7-C8-S9-N10 -7°; C8-S9-N10-H22 63° | 0.00
- 2: C1-O2-C3-C4 80°; N7-C8-S9-N10 28°; C8-S9-N10-H22 65° | 0.52
- 3: C1-O2-C3-C4 -63°; N7-C8-S9-N10 6°; C8-S9-N10-H22 64° | 0.99

## CO[C@H]1Cc2c(CCOC[C@H]3CCCCCS3)ccc(N)c2S1

- 1: C1-O2-C3-C4 176°; C5-C6-C7-C8 124°; C6-C7-C8-O9 -40°; C7-C8-O9-C10 -63°; C8-O9-C10-C11 172° | 0.00
- 2: C1-O2-C3-C4 -58°; C5-C6-C7-C8 80°; C6-C7-C8-O9 -169°; C7-C8-O9-C10 171°; C8-O9-C10-C11 -61° | 0.25
- 3: C1-O2-C3-C4 173°; C5-C6-C7-C8 97°; C6-C7-C8-O9 -57°; C7-C8-O9-C10 112°; C8-O9-C10-C11 -163° | 0.39
- 4: C1-O2-C3-C4 174°; C5-C6-C7-C8 -76°; C6-C7-C8-O9 -52°; C7-C8-O9-C10 -71°; C8-O9-C10-C11 175° | 1.94
- 5: C1-O2-C3-C4 175°; C5-C6-C7-C8 83°; C6-C7-C8-O9 178°; C7-C8-O9-C10 105°; C8-O9-C10-C11 -73° | 2.62